Tautomeric equilibria (computed, gas phase, 298.15 K, ±0.018 eV):

| tautomer A | tautomer B | ΔH (A to B) (eV) | ΔG (A to B) (eV) | B at equilibrium (%) |
| --- | --- | --- | --- | --- |
| COC(=O)C(O)OCO | COC(O)C(=O)OCO | 0.025 | 0.039 | 18 |
| COC(O)=C(O)OCO | COC(O)C(=O)OCO | -1.275 | -1.272 | >99 |